Proton affinity by substituent, computed (isolated molecules, 298.15 K, machine-learned potential, ±0.5 kcal/mol)

substituent	molecule	product	proton affinity (kcal/mol)
cyclopropyl	C#Cc1ccc(C2CC2)nn1	C#Cc1ccc(C2CC2)n[nH+]1	225.3
benzyl	C#Cc1ccc(Cc2ccccc2)nn1	C#Cc1ccc(Cc2ccccc2)n[nH+]1	225.6
mercapto	C#Cc1ccc(S)nn1	C#Cc1ccc(S)n[nH+]1	219.9
fluoro	C#Cc1ccc(F)nn1	C#Cc1ccc(F)n[nH+]1	213.3
methylthio	C#Cc1ccc(SC)nn1	C#Cc1ccc(SC)n[nH+]1	223.8